**Calculated conformers (isolated molecules, atoms numbered as in the SMILES, hydrogens last, ±0.1 kcal/mol)**

C=C(OC)C(C)(C)c1ccc([Si](C)(C)C)c(P(C)C)c1C(F)F

conformer: shape | ΔE (kcal/mol)
1: C1-C2-O3-C4 3°; C1-C2-C5-C6 -16°; C2-C5-C8-C9 -128°; C10-C11-Si12-C13 -118°; C11-C16-P17-C18 152° | 0.00
2: C1-C2-O3-C4 1°; C1-C2-C5-C6 -88°; C2-C5-C8-C9 -123°; C10-C11-Si12-C13 -115°; C11-C16-P17-C18 154° | 0.25
3: C1-C2-O3-C4 1°; C1-C2-C5-C6 -90°; C2-C5-C8-C9 -122°; C10-C11-Si12-C13 4°; C11-C16-P17-C18 154° | 0.32
4: C1-C2-O3-C4 -2°; C1-C2-C5-C6 -113°; C2-C5-C8-C9 -34°; C10-C11-Si12-C13 -119°; C11-C16-P17-C18 139° | 2.35

C=C(OC)[C@](Cl)(SC)[C@H](Oc1cccnc1)OC(F)(F)F

1: C1-C2-O3-C4 -4°; C1-C2-C5-Cl6 5°; C2-C5-S7-C8 164°; C2-C5-C9-O10 -59°; C5-C9-O10-C11 103° | 0.00
2: C1-C2-O3-C4 4°; C1-C2-C5-Cl6 -123°; C2-C5-S7-C8 -44°; C2-C5-C9-O10 62°; C5-C9-O10-C11 132° | 1.43
3: C1-C2-O3-C4 0°; C1-C2-C5-Cl6 105°; C2-C5-S7-C8 -70°; C2-C5-C9-O10 175°; C5-C9-O10-C11 115° | 1.58
4: C1-C2-O3-C4 -5°; C1-C2-C5-Cl6 12°; C2-C5-S7-C8 -61°; C2-C5-C9-O10 -58°; C5-C9-O10-C11 106° | 1.97
5: C1-C2-O3-C4 -2°; C1-C2-C5-Cl6 26°; C2-C5-S7-C8 -43°; C2-C5-C9-O10 73°; C5-C9-O10-C11 130° | 3.14

C=C(OC)C(F)(F)c1cccnc1

1: C1-C2-O3-C4 0°; C1-C2-C5-F6 -5°; C2-C5-C8-C9 91° | 0.00
2: C1-C2-O3-C4 0°; C1-C2-C5-F6 -121°; C2-C5-C8-C9 -91° | 0.09
3: C1-C2-O3-C4 -1°; C1-C2-C5-F6 -121°; C2-C5-C8-C9 -92° | 1.08
4: C1-C2-O3-C4 -137°; C1-C2-C5-F6 -135°; C2-C5-C8-C9 -83° | 4.76

C=C(OC)[C@]1([N+](=O)[O-])[C@H](NC(C)=O)[C@]([C@@H](C)O)(S(N)(=O)=O)C[C@H]1Cl

1: C1-C2-O3-C4 8°; C1-C2-C5-N6 -126°; C2-C5-N6-O7 -153°; C5-C9-N10-C11 129°; C9-N10-C11-C12 -169°; hydrogen bond O17-H···O13 1.92 Å; hydrogen bond N19-H···O17 2.16 Å | 0.00
2: C1-C2-O3-C4 -6°; C1-C2-C5-N6 -113°; C2-C5-N6-O7 60°; C5-C9-N10-C11 126°; C9-N10-C11-C12 -162°; hydrogen bond O17-H···O13 1.80 Å; hydrogen bond N19-H···O17 2.15 Å | 0.31
3: C1-C2-O3-C4 4°; C1-C2-C5-N6 -125°; C2-C5-N6-O7 -152°; C5-C9-N10-C11 141°; C9-N10-C11-C12 179°; hydrogen bond N10-H···O20 2.23 Å; hydrogen bond O17-H···O13 1.84 Å; hydrogen bond N19-H···O17 1.91 Å | 0.66
4: C1-C2-O3-C4 12°; C1-C2-C5-N6 -122°; C2-C5-N6-O7 27°; C5-C9-N10-C11 105°; C9-N10-C11-C12 -163°; hydrogen bond N10-H···O20 2.20 Å; hydrogen bond N19-H···O17 2.15 Å | 3.95
5: C1-C2-O3-C4 2°; C1-C2-C5-N6 -124°; C2-C5-N6-O7 -150°; C5-C9-N10-C11 135°; C9-N10-C11-C12 -25°; hydrogen bond N10-H···O21 2.11 Å; hydrogen bond N19-H···O13 2.24 Å; hydrogen bond N19-H···O17 2.26 Å | 4.59

C=C(OC)[C@]1([N+](=O)[O-])[C@H](NC(C)=O)[C@@]([C@@H](C)O)(S(N)(=O)=O)C[C@H]1Cl

1: C1-C2-O3-C4 1°; C1-C2-C5-N6 -111°; C2-C5-N6-O7 58°; C5-C9-N10-C11 130°; C9-N10-C11-C12 -175°; hydrogen bond N19-H···O13 1.96 Å | 0.00
2: C1-C2-O3-C4 9°; C1-C2-C5-N6 -123°; C2-C5-N6-O7 -155°; C5-C9-N10-C11 120°; C9-N10-C11-C12 -174°; hydrogen bond N10-H···O17 2.12 Å; hydrogen bond N19-H···O13 2.02 Å | 1.25
3: C1-C2-O3-C4 0°; C1-C2-C5-N6 39°; C2-C5-N6-O7 -160°; C5-C9-N10-C11 90°; C9-N10-C11-C12 174°; hydrogen bond N10-H···O17 1.93 Å; hydrogen bond O17-H···O21 1.93 Å | 3.67
4: C1-C2-O3-C4 8°; C1-C2-C5-N6 -115°; C2-C5-N6-O7 -128°; C5-C9-N10-C11 143°; C9-N10-C11-C12 -178°; hydrogen bond N19-H···O13 1.85 Å | 4.70

C=C(OC)[C@]1([N+](=O)[O-])[C@@H](Cl)C[C@@]([C@H](C)O)(S(N)(=O)=O)[C@H]1NC(C)=O

1: C1-C2-O3-C4 1°; C1-C2-C5-N6 15°; C2-C5-N6-O7 -116°; C11-C12-C13-C14 41°; C12-C13-O15-H37 -85°; hydrogen bond O15-H···O24 1.99 Å; hydrogen bond N21-H···O8 2.08 Å | 0.00
2: C1-C2-O3-C4 -16°; C1-C2-C5-N6 1°; C2-C5-N6-O7 -131°; C11-C12-C13-C14 -48°; C12-C13-O15-H37 -59°; hydrogen bond O15-H···O19 2.00 Å | 0.36
3: C1-C2-O3-C4 -5°; C1-C2-C5-N6 111°; C2-C5-N6-O7 -20°; C11-C12-C13-C14 -63°; C12-C13-O15-H37 55°; hydrogen bond O15-H···O24 1.91 Å; hydrogen bond N21-H···O8 2.20 Å | 0.53
4: C1-C2-O3-C4 6°; C1-C2-C5-N6 -100°; C2-C5-N6-O7 179°; C11-C12-C13-C14 68°; C12-C13-O15-H37 -161°; hydrogen bond N21-H···O18 2.17 Å | 1.09
5: C1-C2-O3-C4 6°; C1-C2-C5-N6 -101°; C2-C5-N6-O7 1°; C11-C12-C13-C14 68°; C12-C13-O15-H37 -161°; hydrogen bond N21-H···O18 2.17 Å | 1.15